## Computed proton affinities (gas phase, 298.15 K, from a machine-learned potential, ±2 kJ/mol)

### COP(=O)(CCCl)OC

ion formed: atom; proton affinity (kJ/mol)
- COP(=[OH+])(CCCl)OC: O; 892
- COP(=O)(CCCl)[OH+]C: O; 796

### CC(=O)OC(=O)CC(=O)[SiH3]

- CC(=O)OC(=[OH+])CC(=O)[SiH3]: O; 855
- CC(=O)OC(=O)CC(=[OH+])[SiH3]: O; 854
- CC(=[OH+])OC(=O)CC(=O)[SiH3]: O; 842

### CC(=O)Nc1ncccc1C

- CC(=O)Nc1[nH+]cccc1C: N; 984
- CC(=[OH+])Nc1ncccc1C: O; 956

### c1cnc2onnc2c1

- c1cnc2on[nH+]c2c1: N; 797
- c1cnc2o[nH+]nc2c1: N; 777

### C[Si](C)(C)OC=Cc1ccc(C(F)(F)F)cc1

- C[Si](C)(C)[OH+]C=Cc1ccc(C(F)(F)F)cc1: O; 804

### Cc1ccc(C=CC=O)cc1

- Cc1ccc(C=CC=[OH+])cc1: O; 885

### CSC(Br)CCOc1ccccc1

- CSC(Br)CC[OH+]c1ccccc1: O; 845
- C[SH+]C(Br)CCOc1ccccc1: S; 838

### O=C1NC(=O)C(CCl)C1Br

- O=C1NC(=[OH+])C(Br)C1CCl: O; 810
- O=C1NC(=[OH+])C(CCl)C1Br: O; 807

### CC(C)(C)CC(=O)c1cccc(CO)c1

- CC(C)(C)CC(=[OH+])c1cccc(CO)c1: O; 887
- CC(C)(C)CC(=O)c1cccc(C[OH2+])c1: O; 797

### CC(=O)CS(=O)(=O)NCS

- CC(=[OH+])CS(=O)(=O)NCS: O; 841
- CC(=O)CS(=O)(=[OH+])NCS: O; 825
- CC(=O)CS(=O)(=O)NC[SH2+]: S; 813

### CP(C)C(CCC(=O)O)C(=O)O

- C[PH+](C)C(CCC(=O)O)C(=O)O: P; 953
- CP(C)C(CCC(=O)O)C(O)=[OH+]: O; 882
- CP(C)C(CCC(O)=[OH+])C(=O)O: O; 882

### CS(=O)CC(O)CO

- CS(=[OH+])CC(O)CO: O; 916